**Enthalpies of isomers (calculated, gas phase, 298.15 K)**

C8H14F3N (±2 kJ/mol):

isomer,ΔH relative to the lowest isomer listed (kJ/mol)
FC(F)(F)N1CCCCCCC1,0.0
FC(F)(F)C1CCCNCCC1,4.2

C13H17BN4O4 (±4 kJ/mol):

isomer,ΔH relative to the lowest isomer listed (kJ/mol)
CCOc1cccc([C@@H](Nc2nccnn2)B(O)O)c1OC,0.0
C#CN1C[C@@H](C)[C@H]1/C(C[C@@H](O)c1cnccn1)=N\OB(O)O,162.5

C14H20O2Si (±3 kJ/mol):

isomer,ΔH relative to the lowest isomer listed (kJ/mol)
C[Si](C)(C)CC(=O)C(=O)CCc1ccccc1,0.0
Cc1ccc(COC(=O)/C=C/[Si](C)(C)C)cc1,20.8
C[Si](C)(C)/C=C/C(=O)OCCc1ccccc1,24.6
C[Si](C)(C)COC(=O)/C=C/Cc1ccccc1,37.6
COc1ccc(/C=C/C(=O)C[Si](C)(C)C)cc1,69.5
C=C[C@@H](O/C=C\Oc1ccccc1)[Si](C)(C)C,214.9

C7H12O2 (±0.8 kJ/mol):

isomer,ΔH relative to the lowest isomer listed (kJ/mol)
CO/C=C/C=C/CCO,0.0
CO/C=C/C=C\CCO,1.3
CO/C=C\C=C\CCO,5.5
CO/C=C\C=C/CCO,8.3

C11H20O2S (±1 kJ/mol):

isomer,ΔH relative to the lowest isomer listed (kJ/mol)
C=C[C@@H](OC/C=C/C(C)(C)C)[S@](C)=O,0.0
C=C[C@@H](OC/C=C/C(C)(C)C)[S@@](C)=O,6.9
C=C[C@@H](OC/C=C\C(C)(C)C)[S@@](C)=O,21.5
C=C[C@@H](OC/C=C\C(C)(C)C)[S@](C)=O,22.1

C11H14 (±0.9 kJ/mol):

isomer,ΔH relative to the lowest isomer listed (kJ/mol)
C#CC/C(=C\C1CC1)C1CC1,0.0
C#CC/C(=C/C1CC1)C1CC1,0.4

C12H23NS (±1 kJ/mol):

isomer,ΔH relative to the lowest isomer listed (kJ/mol)
CN(C)[C@@H]1C[C@@H]2CCCC[C@H]2C[C@H]1S,0.0
CN(C)[C@@H]1C[C@H]2CCCC[C@@H]2C[C@H]1S,12.5
CN(C)[C@@H]1C[C@H]2CCCC[C@@H]2C[C@@H]1S,28.7
CN(C)[C@@H]1C[C@@H]2CCCC[C@@H]2C[C@@H]1S,48.4

C5H7FO3 (±1.7 kJ/mol):

isomer,ΔH relative to the lowest isomer listed (kJ/mol)
O=CC[C@@H](CF)C(=O)O,0.0
O=C(O)/C=C/[C@@H](O)CF,35.4
O=C(O)CCO/C=C/F,92.5